Computed bonds broken and formed (isolated molecules, 298.15 K, bond dissociation enthalpies in kcal/mol, ±0.5 kcal/mol)

C1CCC2CNC2CC1 + chloromethane (CCl) -> methane (C) + ClC1CCCC2NCC2C1
Broken: H-C in C1CCC2CNC2CC1 98.0, C-Cl in chloromethane (CCl) 83.6
Formed: H-C in methane (C) 104.7, C-Cl in ClC1CCCC2NCC2C1 84.8
ΔH = 181.6 - 189.5 = -7.9 kcal/mol